Bond strengths, calculated (gas phase, 298.15 K, some bonds left out, from a machine-learned potential, ±2 kJ/mol):

CC#CC(C)(C)CC

bond: radicals formed, bond dissociation enthalpy (kJ/mol)
- C-C: [CH3] (methyl radical) + [C]#CC(C)(C)CC, 522.6
- C-C: [C]#CC + CC[C](C)C, 509.2
- C-C: CC#C[C](C)CC + [CH3] (methyl radical), 320.2
- C-C: CC#C[C](C)C + [CH2]C (ethyl radical), 316.1
- C-C: [CH2]C(C)(C)C#CC + [CH3] (methyl radical), 379.9
- C-H: [CH2]C#CC(C)(C)CC + [H] (hydrogen atom), 379.6
- C-H: [CH2]C(C)(C#CC)CC + [H] (hydrogen atom), 431.0
- C-H: CC#CC(C)(C)[CH]C + [H] (hydrogen atom), 417.4
- C-H: [CH2]CC(C)(C)C#CC + [H] (hydrogen atom), 422.8

CSc1cnccc1C1CC1

- C-S: [CH3] (methyl radical) + [S]c1cnccc1C1CC1, 278.0
- C-S: C[S] + [c]1cnccc1C1CC1, 357.4
- C-C: CSc1[c]ccnc1 + [CH]1CC1, 469.5
- C-H: [CH2]Sc1cnccc1C1CC1 + [H] (hydrogen atom), 395.9
- C-H: CSc1[c]nccc1C1CC1 + [H] (hydrogen atom), 442.9
- C-H: CSc1cn[c]cc1C1CC1 + [H] (hydrogen atom), 449.9
- C-H: CSc1cnc[c]c1C1CC1 + [H] (hydrogen atom), 468.2
- C-H: CSc1cnccc1[C]1CC1 + [H] (hydrogen atom), 405.5
- C-H: CSc1cnccc1C1[CH]C1 + [H] (hydrogen atom), 453.8

CC(C=O)CCCl

- C-C: [CH3] (methyl radical) + O=C[CH]CCCl, 337.9
- C-C: C[CH]CCCl + [CH]=O (formyl radical), 346.8
- C-C: C[CH]C=O + [CH2]CCl, 330.5
- C-C: [CH2]C(C)C=O + [CH2]Cl, 374.1
- C-Cl: [CH2]CC(C)C=O + [Cl] (chlorine atom), 359.5
- C-H: [CH2]C(C=O)CCCl + [H] (hydrogen atom), 425.8
- C-H: C[C](C=O)CCCl + [H] (hydrogen atom), 367.1
- C-H: CC([C]=O)CCCl + [H] (hydrogen atom), 375.3
- C-H: CC([CH]CCl)C=O + [H] (hydrogen atom), 416.5
- C-H: CC(C=O)C[CH]Cl + [H] (hydrogen atom), 408.8

CC(C)(CNC(=O)c1nnns1)c1cnccn1

- C-C: [CH3] (methyl radical) + C[C](CNC(=O)c1nnns1)c1cnccn1, 325.4
- C-C: C[C](C)c1cnccn1 + [CH2]NC(=O)c1nnns1, 296.7
- C-N: CC(C)(C[NH])c1cnccn1 + O=[C]c1nnns1, 447.0
- C-C: CC(C)(CN[C]=O)c1cnccn1 + [c]1nnns1, 443.5
- C-C: C[C](C)CNC(=O)c1nnns1 + [c]1cnccn1, 415.2
- C-H: [CH2]C(C)(CNC(=O)c1nnns1)c1cnccn1 + [H] (hydrogen atom), 428.2
- C-H: CC(C)([CH]NC(=O)c1nnns1)c1cnccn1 + [H] (hydrogen atom), 385.6
- N-H: CC(C)(C[N]C(=O)c1nnns1)c1cnccn1 + [H] (hydrogen atom), 472.2
- C-H: CC(C)(CNC(=O)c1nnns1)c1[c]nccn1 + [H] (hydrogen atom), 443.3
- C-H: CC(C)(CNC(=O)c1nnns1)c1cn[c]cn1 + [H] (hydrogen atom), 453.7
- C-H: CC(C)(CNC(=O)c1nnns1)c1cnc[c]n1 + [H] (hydrogen atom), 452.1

OC1COC(Br)C1

- C-O: [OH] (hydroxyl radical) + BrC1C[CH]CO1, 396.5
- C-Br: OC1C[CH]OC1 + [Br] (bromine atom), 290.0
- O-H: [O]C1COC(Br)C1 + [H] (hydrogen atom), 449.9
- C-H: O[C]1COC(Br)C1 + [H] (hydrogen atom), 407.7
- C-H: OC1[CH]OC(Br)C1 + [H] (hydrogen atom), 400.9
- C-H: OC1CO[C](Br)C1 + [H] (hydrogen atom), 408.6
- C-H: OC1[CH]C(Br)OC1 + [H] (hydrogen atom), 408.2

NC1CC1C=C[N+](=O)[O-]

- C-N: [NH2] (amino radical) + O=[N+]([O-])C=CC1[CH]C1, 405.1
- C-C: NC1[CH]C1 + [CH]=C[N+](=O)[O-], 487.4
- N-H: [NH]C1CC1C=C[N+](=O)[O-] + [H] (hydrogen atom), 407.4
- C-H: N[C]1CC1C=C[N+](=O)[O-] + [H] (hydrogen atom), 412.7
- C-H: NC1[CH]C1C=C[N+](=O)[O-] + [H] (hydrogen atom), 457.8
- C-H: NC1C[C]1C=C[N+](=O)[O-] + [H] (hydrogen atom), 402.4
- C-H: NC1CC1[C]=C[N+](=O)[O-] + [H] (hydrogen atom), 455.5
- C-H: NC1CC1C=[C][N+](=O)[O-] + [H] (hydrogen atom), 490.1
- C-N: [CH]=CC1CC1N + O=[N+][O-], 312.3

O=P(O)(O)OCC(O)Cc1ccccc1

- O-P: O=[P](O)OCC(O)Cc1ccccc1 + [OH] (hydroxyl radical), 522.5
- O-P: O=[P](O)O + [O]CC(O)Cc1ccccc1, 485.8
- C-O: [O]P(=O)(O)O + [CH2]C(O)Cc1ccccc1, 408.9
- C-C: [CH2]OP(=O)(O)O + O[CH]Cc1ccccc1, 383.8
- C-O: O=P(O)(O)OC[CH]Cc1ccccc1 + [OH] (hydroxyl radical), 409.8
- C-C: O=P(O)(O)OC[CH]O + [CH2]c1ccccc1 (benzyl radical), 306.8
- C-C: [CH2]C(O)COP(=O)(O)O + [c]1ccccc1 (phenyl radical), 435.0
- O-H: [O]P(=O)(O)OCC(O)Cc1ccccc1 + [H] (hydrogen atom), 486.2
- C-H: O=P(O)(O)O[CH]C(O)Cc1ccccc1 + [H] (hydrogen atom), 414.1
- C-H: O=P(O)(O)OC[C](O)Cc1ccccc1 + [H] (hydrogen atom), 392.2
- O-H: [O]C(COP(=O)(O)O)Cc1ccccc1 + [H] (hydrogen atom), 451.3
- C-H: O=P(O)(O)OCC(O)[CH]c1ccccc1 + [H] (hydrogen atom), 394.9
- C-H: O=P(O)(O)OCC(O)Cc1[c]cccc1 + [H] (hydrogen atom), 473.4
- C-H: O=P(O)(O)OCC(O)Cc1c[c]ccc1 + [H] (hydrogen atom), 473.0
- C-H: O=P(O)(O)OCC(O)Cc1cc[c]cc1 + [H] (hydrogen atom), 473.8